# Proton affinities (calculated, gas phase, 298.15 K, ±1.9 kJ/mol)

## OB(O)CC=C[SiH3]

{"ion_formed": "OB([OH2+])CC=C[SiH3]", "atom": "O", "proton_affinity_kj_per_mol": 772}

## OC=CCC(F)(F)F

{"ion_formed": "[OH2+]C=CCC(F)(F)F", "atom": "O", "proton_affinity_kj_per_mol": 734}